# Computed electron affinities of radicals (isolated molecules, 298.15 K, ±0.5 kcal/mol)

| radical | anion | electron affinity (kcal/mol) |
| --- | --- | --- |
| [NH]Cc1ccc(C2CC2)o1 | [NH-]Cc1ccc(C2CC2)o1 | 21.8 |
| Fc1ccc(C2CC[N]2)cc1 | Fc1ccc(C2CC[N-]2)cc1 | 25.3 |
| C=CCOC(=O)[C](N)c1ccccc1 | C=CCOC(=O)[C-](N)c1ccccc1 | 35.0 |
| C=CCOC(=O)C([NH])c1ccccc1 | C=CCOC(=O)C([NH-])c1ccccc1 | 35.4 |
| N#C[CH]SCCl | N#C[CH-]SCCl | 51.3 |